Distorted molecules, calculated positions (Å), relaxed positions (Å), forces (eV/Å, ±0.009) and work on the way back, half of force times distance (eV). Atoms in the order of the SMILES, hydrogens last

**[N-]=[N+]=N[C@@H]1C[C@H](CN)CO1**

20
positions, relaxed positions, forces, work
N 4.09 -0.31 -0.37 4.09 -0.32 -0.36 3.49 -1.87 -0.01 0.01
N 3.10 0.18 -0.31 3.08 0.20 -0.34 -5.29 2.90 -0.19 0.08
N 2.01 0.83 -0.18 2.01 0.80 -0.20 1.04 -1.00 -0.19 0.02
C 1.06 0.61 -1.33 1.08 0.57 -1.34 2.04 -3.08 0.78 0.08
C -0.22 1.13 -1.01 -0.27 1.16 -0.95 -3.44 3.25 3.60 0.24
C -0.99 0.02 -0.19 -0.94 0.00 -0.19 2.57 -0.34 -0.45 0.07
C -0.97 0.23 1.30 -1.00 0.22 1.31 -3.02 -0.09 0.43 0.05
N -1.65 -1.02 1.94 -1.60 -0.94 1.95 5.59 1.85 0.93 0.22
C -0.09 -1.20 -0.54 -0.08 -1.22 -0.55 -1.52 -0.87 0.26 0.00
O 0.79 -0.82 -1.53 0.85 -0.78 -1.56 1.83 1.94 -1.32 0.11
H 1.51 0.98 -2.20 1.51 0.98 -2.25 0.58 0.33 -1.36 0.03
H -0.19 2.05 -0.31 -0.16 2.05 -0.34 0.36 -1.28 -1.06 0.02
H -0.80 1.49 -1.82 -0.81 1.41 -1.85 -0.07 -0.26 -0.84 0.02
H -1.99 -0.06 -0.54 -1.96 -0.14 -0.56 -0.93 -0.24 -0.39 0.00
H 0.04 0.31 1.66 0.02 0.33 1.68 0.53 0.06 0.32 0.00
H -1.57 1.19 1.54 -1.53 1.16 1.52 1.06 -1.36 -0.07 0.04
H -2.56 -0.96 1.77 -2.59 -0.99 1.73 -4.40 0.28 -0.92 0.08
H -1.54 -0.85 2.94 -1.53 -0.87 2.96 -0.14 -0.43 -0.36 0.00
H 0.45 -1.58 0.31 0.46 -1.58 0.32 0.14 0.16 0.71 0.00
H -0.60 -2.07 -0.96 -0.64 -2.05 -0.98 -0.43 0.08 0.13 0.01

Sum of the work: 1.09 eV. Energy above the relaxed shape: 1.08 eV

**O=C(/C=C/c1ccco1)OC[N+](=O)[O-]**

21
positions, relaxed positions, forces, work
O 1.43 2.26 0.05 1.39 1.93 -0.07 -0.66 -8.48 -3.17 1.60
C 1.29 0.80 -0.48 1.29 0.80 -0.48 0.91 5.89 2.00 0.00
C 0.13 -0.09 -0.35 0.13 -0.09 -0.35 0.76 1.00 0.09 0.00
C -0.96 0.35 0.29 -0.96 0.35 0.29 -0.46 0.09 0.22 0.00
C -2.16 -0.41 0.49 -2.16 -0.41 0.49 0.20 0.03 -0.08 0.00
C -3.33 -0.11 1.12 -3.33 -0.11 1.12 -0.09 0.00 0.04 0.00
C -4.17 -1.25 0.99 -4.17 -1.25 0.99 -0.03 0.07 0.04 0.00
C -3.45 -2.16 0.28 -3.45 -2.16 0.28 0.09 -0.03 -0.05 0.00
O -2.22 -1.67 -0.03 -2.22 -1.67 -0.03 -0.03 -0.05 -0.01 0.00
O 2.30 0.17 -1.17 2.30 0.17 -1.17 -1.12 1.25 0.97 0.00
C 3.46 0.92 -1.28 3.46 0.92 -1.28 0.43 0.26 -0.02 0.00
N 4.28 0.85 -0.01 4.28 0.85 -0.01 -0.03 -0.05 0.15 0.00
O 5.34 1.44 -0.07 5.34 1.44 -0.07 -0.06 -0.01 -0.06 0.00
O 3.84 0.24 0.94 3.84 0.24 0.94 0.02 0.01 -0.10 0.00
H 0.20 -1.08 -0.78 0.20 -1.08 -0.78 0.12 0.03 -0.04 0.00
H -0.95 1.35 0.71 -0.95 1.35 0.71 0.05 0.02 -0.01 0.00
H -3.55 0.82 1.62 -3.55 0.82 1.62 0.00 0.00 0.00 0.00
H -5.17 -1.38 1.36 -5.17 -1.38 1.36 0.02 0.01 0.00 0.00
H -3.65 -3.16 -0.06 -3.65 -3.16 -0.06 0.00 0.02 0.00 0.00
H 3.28 1.97 -1.45 3.28 1.97 -1.45 -0.10 0.00 0.04 0.00
H 4.08 0.47 -2.05 4.08 0.47 -2.05 -0.01 -0.05 -0.01 0.00

Sum of the work: 1.60 eV. Energy above the relaxed shape: 2.47 eV

**O=[N+]([O-])c1ccc(NC(=S)NOC(F)(F)F)cc1**

24
positions, relaxed positions, forces, work
O 3.77 1.36 3.45 3.77 1.36 3.45 0.02 0.00 0.01 0.00
N 2.59 1.67 3.48 2.59 1.67 3.48 -0.03 -0.01 -0.03 0.00
O 2.06 2.33 4.35 2.06 2.33 4.35 0.01 0.01 0.01 0.00
C 1.75 1.20 2.37 1.75 1.20 2.37 0.03 0.00 0.02 0.00
C 0.40 1.54 2.37 0.40 1.54 2.37 -0.03 0.01 0.00 0.00
C -0.41 1.10 1.33 -0.41 1.10 1.33 0.05 0.02 0.03 0.00
C 0.15 0.33 0.31 0.15 0.33 0.31 -0.15 -0.09 -0.19 0.00
N -0.60 -0.19 -0.76 -0.60 -0.19 -0.76 0.85 -0.75 0.17 0.00
C -1.72 0.28 -1.34 -1.72 0.28 -1.34 5.34 -8.13 -2.21 0.00
S -2.49 1.47 -1.03 -2.59 1.63 -0.99 -6.35 9.96 2.69 1.17
N -2.22 -0.55 -2.35 -2.22 -0.55 -2.35 0.05 -0.95 -0.49 0.00
O -1.22 -1.33 -3.01 -1.22 -1.33 -3.01 -0.01 -0.17 -0.13 0.00
C -1.61 -2.64 -3.00 -1.61 -2.64 -3.00 0.08 0.13 -0.02 0.00
F -1.72 -3.12 -1.77 -1.72 -3.12 -1.77 -0.01 -0.02 0.02 0.00
F -0.67 -3.31 -3.64 -0.67 -3.31 -3.64 0.00 -0.04 -0.01 0.00
F -2.77 -2.82 -3.62 -2.77 -2.82 -3.62 -0.03 -0.02 -0.01 0.00
C 1.51 0.00 0.33 1.51 0.00 0.33 0.08 0.02 0.06 0.00
C 2.32 0.43 1.37 2.32 0.43 1.37 -0.04 -0.02 -0.02 0.00
H 0.00 2.13 3.18 0.00 2.13 3.18 0.01 -0.01 0.00 0.00
H -1.45 1.34 1.31 -1.45 1.34 1.31 0.02 0.00 0.06 0.00
H -0.17 -0.96 -1.25 -0.17 -0.96 -1.25 0.04 0.05 0.05 0.00
H -2.70 0.00 -3.05 -2.70 0.00 -3.05 0.09 0.00 -0.02 0.00
H 1.93 -0.60 -0.46 1.93 -0.60 -0.46 -0.01 0.00 -0.01 0.00
H 3.36 0.19 1.41 3.36 0.19 1.41 0.00 0.00 0.00 0.00

Sum of the work: 1.17 eV. Energy above the relaxed shape: 1.00 eV

**C1=C(c2cccs2)[C@@H](Cc2ccccc2)CC1**

33
positions, relaxed positions, forces, work
C -1.13 1.67 -0.40 -1.10 1.63 -0.37 14.50 -7.19 -6.01 0.27
C 0.37 1.35 0.00 0.21 1.44 -0.16 -11.22 0.98 -6.98 1.50
C 0.94 1.94 0.99 0.98 1.89 0.99 6.91 1.00 4.98 0.11
C 2.40 1.81 1.13 2.35 1.87 1.15 -2.25 2.87 2.31 0.17
C 2.79 2.48 2.42 2.77 2.39 2.40 -1.42 -3.45 -2.18 0.19
C 1.58 2.63 3.23 1.73 2.80 3.18 10.02 3.15 3.53 0.93
S 0.26 2.53 2.44 0.22 2.54 2.40 -5.90 -0.49 -2.54 0.17
C 0.88 0.72 -1.18 0.83 0.60 -1.25 -3.65 -4.76 -1.30 0.42
C 1.15 -0.74 -0.88 1.18 -0.83 -0.76 0.58 -2.15 5.71 0.45
C -0.03 -1.71 -0.44 -0.02 -1.63 -0.32 1.45 5.21 4.07 0.46
C -0.63 -2.56 -1.28 -0.62 -2.55 -1.17 -5.36 -2.85 6.18 0.30
C -1.76 -3.41 -0.72 -1.76 -3.25 -0.79 5.35 5.83 2.24 0.39
C -2.24 -3.09 0.62 -2.32 -3.04 0.47 -5.93 -12.91 -12.85 0.88
C -1.73 -2.22 1.20 -1.72 -2.13 1.34 6.24 14.49 13.46 1.63
C -0.56 -1.42 0.90 -0.58 -1.44 0.95 -0.58 -2.12 -2.58 -0.04
C -0.19 0.69 -2.40 -0.24 0.63 -2.35 -2.22 -3.09 7.64 0.34
C -1.52 1.04 -1.61 -1.57 0.96 -1.64 -0.38 -2.69 -1.55 0.14
H -1.67 2.06 0.15 -1.76 2.16 0.29 -9.31 6.89 9.57 1.43
H 2.95 1.49 0.24 3.02 1.50 0.39 0.26 0.15 0.76 0.07
H 3.88 2.39 2.63 3.80 2.46 2.71 -1.06 0.69 0.77 0.10
H 1.87 3.29 4.18 1.76 3.22 4.16 -1.66 -1.64 -1.73 0.17
H 1.76 0.96 -1.52 1.76 1.04 -1.60 4.66 2.41 -1.74 0.17
H 1.97 -0.77 0.08 1.89 -0.75 0.07 -2.16 0.06 -2.19 0.10
H 1.66 -1.33 -1.54 1.68 -1.35 -1.57 1.45 -0.59 -2.58 0.06
H -0.23 -2.75 -2.14 -0.19 -2.72 -2.15 1.94 -1.13 -5.45 0.05
H -2.21 -3.88 -1.45 -2.21 -3.96 -1.47 -2.81 -3.33 -3.12 0.16
H -3.12 -3.66 0.75 -3.20 -3.58 0.77 -0.84 -0.12 1.35 0.04
H -2.28 -1.92 2.26 -2.14 -1.97 2.32 1.61 -0.58 -2.43 0.05
H -0.12 -0.67 1.59 -0.12 -0.74 1.64 -0.46 -0.75 -0.67 0.01
H -0.24 -0.29 -2.82 -0.29 -0.30 -2.91 -0.03 -0.97 -0.22 0.02
H 0.18 1.26 -3.06 -0.01 1.43 -3.05 1.71 4.97 -4.98 0.24
H -2.17 1.65 -2.19 -2.21 1.61 -2.24 -0.72 0.57 -0.60 0.02
H -2.15 0.07 -1.33 -2.14 0.06 -1.40 1.30 1.52 -0.86 0.03

Sum of the work: 11.01 eV. Energy above the relaxed shape: 10.82 eV

**N#Cc1ccc(/C=C\CS)cc1**

21
positions, relaxed positions, forces, work
N 0.60 -3.76 3.65 0.67 -3.74 3.55 -0.91 3.48 -6.11 0.31
C 0.49 -3.08 2.61 0.64 -2.98 2.67 1.63 -3.75 7.16 0.15
C 0.64 -2.04 1.65 0.58 -2.04 1.59 -0.70 -2.82 -2.63 0.10
C 1.08 -2.65 0.16 0.89 -2.45 0.29 -6.45 22.96 0.73 2.96
C 0.84 -1.55 -0.83 0.83 -1.53 -0.74 0.26 -2.27 3.46 0.13
C 0.35 -0.03 -0.65 0.47 -0.20 -0.52 2.17 -14.41 14.02 2.27
C 0.47 0.72 -1.60 0.42 0.72 -1.66 -0.89 10.56 -12.72 0.40
C -0.53 1.69 -1.83 -0.46 1.70 -1.89 3.44 1.10 -2.49 0.20
C -1.54 2.22 -0.93 -1.62 2.06 -1.03 -5.70 -14.96 -4.32 1.64
S -1.42 3.61 -0.36 -1.39 3.68 -0.21 1.41 9.62 4.65 0.71
C 0.23 0.17 0.75 0.19 0.20 0.80 -2.58 1.16 1.16 0.10
C 0.04 -0.85 1.97 0.24 -0.71 1.84 3.73 -1.02 -13.30 1.17
H 1.26 -3.48 0.28 1.16 -3.48 0.11 3.61 -15.12 0.53 -0.23
H 1.03 -1.91 -1.77 1.07 -1.85 -1.75 0.30 -0.06 -2.33 -0.02
H 1.23 0.61 -2.47 1.18 0.55 -2.42 -1.40 -0.12 1.68 0.08
H -0.46 2.37 -2.75 -0.34 2.30 -2.79 0.30 -1.28 1.04 0.04
H -1.83 1.13 -0.28 -1.85 1.30 -0.29 0.69 3.14 -0.51 0.26
H -2.57 2.05 -1.60 -2.51 2.21 -1.65 2.16 1.20 1.41 0.13
H -0.22 3.40 0.24 -0.15 3.45 0.22 -0.33 0.46 -0.03 0.00
H -0.07 1.25 0.97 -0.05 1.23 1.01 0.66 -1.36 0.32 0.03
H -0.04 -0.43 2.78 0.03 -0.39 2.85 -1.38 3.51 8.30 0.31

Sum of the work: 10.73 eV. Energy above the relaxed shape: 10.62 eV